Isomers, computed (isolated molecules, 298.15 K)

C18H30O3 (±1.3 kJ/mol):

isomer: relative enthalpy (kJ/mol)
OCC[C@H]1CCC[C@H]2COC[C@@]12CO[C@H]1C[C@H]2CCC[C@H]21: 0.0
OCC[C@H]1CCC[C@H]2COC[C@]12CO[C@@H]1C[C@H]2CCC[C@H]21: 9.7
OCC[C@H]1CCC[C@H]2COC[C@]12CO[C@@H]1C[C@H]2CCC[C@@H]21: 101.9

C6H10S (±0.7 kJ/mol):

C[C@H]1C[C@@H]1/C=C\S: 0.0
C[C@H]1C[C@H]1/C=C\S: 1.3
C[C@H]1C[C@@H]1/C=C/S: 3.2
C[C@H]1C[C@H]1/C=C/S: 5.1

C9H12OS (±0.9 kJ/mol):

CC[C@H](O)/C=C/c1cccs1: 0.0
CC[C@H](O)/C=C\c1cccs1: 10.2

C14H13F (±3 kJ/mol):

Cc1ccc(Cc2cccc(F)c2)cc1: 0.0
Fc1cccc(CCc2ccccc2)c1: 4.6
Cc1ccc([C@H](F)c2ccccc2)cc1: 5.7
FCc1ccc(Cc2ccccc2)cc1: 19.1
Fc1ccc(C2=C[C@H]3C=CC[C@@H]2C3)cc1: 104.2
CC#C[C@H]1C[C@@H]1/C=C/c1ccc(F)cc1: 295.8

C3H7NO2Si (±1.4 kJ/mol):

CO[SiH2]OCC#N: 0.0
N#CCO[SiH2]CO: 122.7

C12H12O2S (±3 kJ/mol):

Cc1cccc2ccc(S(C)(=O)=O)cc12: 0.0
Cc1ccc2cccc(S(C)(=O)=O)c2c1: 5.7
C[S@](=O)c1cccc(Cc2ccco2)c1: 145.2
C#CCc1cccc(/C=C/S(C)(=O)=O)c1: 257.5

C10H19N (±0.9 kJ/mol):

CC(C)(C)/C=N/CC1CCC1: 0.0
CC(C)(C)/C=N\CC1CCC1: 32.6

C17H19N (±1.2 kJ/mol):

C(/CCc1ccccc1)=N\CCc1ccccc1: 0.0
C(/CCc1ccccc1)=N/CCc1ccccc1: 17.0